Conformers, computed (isolated molecules, atoms numbered as in the SMILES, hydrogens last, ±0.1 kcal/mol)

**CP(C)[C@](O)(C#N)CCO**

| conformer | shape | relative energy (kcal/mol) |
| --- | --- | --- |
| 1 | C1-P2-C4-O5 163°; P2-C4-O5-H17 161°; P2-C4-C8-C9 175°; C4-C8-C9-O10 58°; C8-C9-O10-H22 -168°; hydrogen bond O5-H···O10 1.91 Å | 0.00 |
| 2 | C1-P2-C4-O5 70°; P2-C4-O5-H17 50°; P2-C4-C8-C9 -175°; C4-C8-C9-O10 71°; C8-C9-O10-H22 -61°; hydrogen bond O10-H···O5 2.13 Å | 2.63 |
| 3 | C1-P2-C4-O5 70°; P2-C4-O5-H17 -64°; P2-C4-C8-C9 -57°; C4-C8-C9-O10 79°; C8-C9-O10-H22 -80° | 2.95 |
| 4 | C1-P2-C4-O5 63°; P2-C4-O5-H17 88°; P2-C4-C8-C9 -60°; C4-C8-C9-O10 -58°; C8-C9-O10-H22 180°; hydrogen bond O5-H···O10 1.92 Å | 3.64 |
| 5 | C1-P2-C4-O5 168°; P2-C4-O5-H17 -63°; P2-C4-C8-C9 -67°; C4-C8-C9-O10 -78°; C8-C9-O10-H22 56°; hydrogen bond O10-H···O5 2.07 Å | 3.65 |

**CP(C)[C@](O)(C#N)CS(C)(=O)=O**

| conformer | shape | relative energy (kcal/mol) |
| --- | --- | --- |
| 1 | C1-P2-C4-O5 165°; P2-C4-O5-H19 167°; P2-C4-C8-S9 -175°; C4-C8-S9-C10 -84°; hydrogen bond O5-H···O11 1.90 Å | 0.00 |
| 2 | C1-P2-C4-O5 52°; P2-C4-O5-H19 171°; P2-C4-C8-S9 178°; C4-C8-S9-C10 -86°; hydrogen bond O5-H···O11 1.89 Å | 0.36 |
| 3 | C1-P2-C4-O5 63°; P2-C4-O5-H19 171°; P2-C4-C8-S9 180°; C4-C8-S9-C10 153°; hydrogen bond O5-H···O12 1.93 Å | 3.10 |
| 4 | C1-P2-C4-O5 175°; P2-C4-O5-H19 67°; P2-C4-C8-S9 -54°; C4-C8-S9-C10 -158°; hydrogen bond O5-H···O12 2.00 Å | 3.12 |
| 5 | C1-P2-C4-O5 54°; P2-C4-O5-H19 174°; P2-C4-C8-S9 173°; C4-C8-S9-C10 155°; hydrogen bond O5-H···O12 1.92 Å | 4.16 |